Computed bonds broken and formed (isolated molecules, 298.15 K, bond dissociation enthalpies in kJ/mol, from a machine-learned potential, ±2 kJ/mol)

Clc1cc(Br)no1 + hydrogen sulfide (S) -> Sc1cc(Br)no1 + hydrogen chloride (Cl); broken C-Cl in Clc1cc(Br)no1 415, S-H in hydrogen sulfide (S) 380; formed C-S in Sc1cc(Br)no1 390, Cl-H in hydrogen chloride (Cl) 431; ΔH 795 - 821 = -26 kJ/mol

N#Cc1cc(Cl)on1 + hydrogen fluoride (F) -> Fc1cc(Cl)on1 + hydrogen cyanide (C#N); broken C-C in N#Cc1cc(Cl)on1 551, F-H in hydrogen fluoride (F) 570; formed C-F in Fc1cc(Cl)on1 531, C-H in hydrogen cyanide (C#N) 528; ΔH 1121 - 1059 = 62 kJ/mol

NCc1cc(Br)no1 + chloromethane (CCl) -> Cc1cc(Br)no1 + NCCl; broken C-C in NCc1cc(Br)no1 436, C-Cl in chloromethane (CCl) 350; formed C-C in Cc1cc(Br)no1 473, C-Cl in NCCl 343; ΔH 786 - 816 = -30 kJ/mol

NCc1cc(CO)no1 + chloromethane (CCl) -> methane (C) + NC(Cl)c1cc(CO)no1; broken H-C in NCc1cc(CO)no1 343, C-Cl in chloromethane (CCl) 350; formed H-C in methane (C) 438, C-Cl in NC(Cl)c1cc(CO)no1 286; ΔH 693 - 724 = -31 kJ/mol